# Conformers (calculated, isolated molecules, atoms numbered as in the SMILES, hydrogens last, ±0.4 kJ/mol)

## CCc1ccc(NC(C)=O)c2c1CCCC2

conformer: shape, energy above the lowest (kJ/mol)
- 1: C1-C2-C3-C4 89°; C5-C6-N7-C8 9°; C6-N7-C8-C9 178°, 0.0
- 2: C1-C2-C3-C4 89°; C5-C6-N7-C8 2°; C6-N7-C8-C9 -176°, 0.4
- 3: C1-C2-C3-C4 89°; C5-C6-N7-C8 56°; C6-N7-C8-C9 0°, 4.7
- 4: C1-C2-C3-C4 90°; C5-C6-N7-C8 108°; C6-N7-C8-C9 -173°, 5.9

## CC(=O)[C@@H]1CCCC[C@H]1[N+](=O)[O-]

- 1: C1-C2-C4-C5 -96°; C8-C9-N10-O11 -66°; C2 on C4 equatorial; N10 on C9 equatorial, 0.0
- 2: C1-C2-C4-C5 -49°; C8-C9-N10-O11 152°; C2 on C4 axial; N10 on C9 axial, 9.0
- 3: C1-C2-C4-C5 61°; C8-C9-N10-O11 39°; C2 on C4 equatorial; N10 on C9 equatorial, 15.6
- 4: C1-C2-C4-C5 -73°; C8-C9-N10-O11 70°; C2 on C4 axial; N10 on C9 axial, 16.3
- 5: C1-C2-C4-C5 -94°; C8-C9-N10-O11 101°, 26.9